## Calculated isomers (isolated molecules, 298.15 K)

### C13H23N3S (±0.03 eV)

isomer: ΔH relative to the lowest isomer listed (eV)
C1CCCC(/N=N/[C@]23CC[C@H]2CSCN3)CC1: 0.614
C1N[C@H]2[C@@H](CC[C@H]3C[C@H]4N[C@H]4N3)CC[C@H]2CS1: 0.000

### C10H19NOSi (±0.01 eV)

CC#CC/C(=N/C[Si](C)(C)C)OC: 0.143
CC#CC/C(=N\C[Si](C)(C)C)OC: 0.000

### C10H12N2O2 (±0.01 eV)

O/N=C\CC[C@H]1Cc2ccncc2O1: 0.012
O/N=C/CC[C@H]1Cc2ccncc2O1: 0.000

### C7H11NO (±0.018 eV)

N[C@H]1CCC=C[C@@H]1C=O: 0.919
NC(=O)[C@H]1CC=CCC1: 0.003
NC(=O)[C@H]1C=CCCC1: 0.000